Enthalpies of homolysis, computed (gas phase, 298.15 K, some bonds left out, from a machine-learned potential, ±0.6 kcal/mol)

Brc1ncn[nH]1

bond: radicals formed | enthalpy of homolysis (kcal/mol)
C-Br: bromine atom, [Br] + [c]1ncn[nH]1 | 84.4
C-H: Brc1n[c]n[nH]1 + hydrogen atom, [H] | 119.1
N-H: BrC1=NC=N[N]1 + hydrogen atom, [H] | 105.2

CC(C)(C)c1cc2ccc(C=O)cc2o1

C-C: methyl radical, [CH3] + C[C](C)c1cc2ccc(C=O)cc2o1 | 72.4
C-C: tert-butyl radical, C[C](C)C + O=Cc1ccc2c[c]oc2c1 | 110.8
C-C: CC(C)(C)c1cc2cc[c]cc2o1 + formyl radical, [CH]=O | 100.5
C-H: [CH2]C(C)(C)c1cc2ccc(C=O)cc2o1 + hydrogen atom, [H] | 103.0
C-H: CC(C)(C)c1[c]c2ccc(C=O)cc2o1 + hydrogen atom, [H] | 120.1
C-H: CC(C)(C)c1cc2[c]cc(C=O)cc2o1 + hydrogen atom, [H] | 113.6
C-H: CC(C)(C)c1cc2c[c]c(C=O)cc2o1 + hydrogen atom, [H] | 113.8
C-H: CC(C)(C)c1cc2ccc([C]=O)cc2o1 + hydrogen atom, [H] | 90.9
C-H: CC(C)(C)c1cc2ccc(C=O)[c]c2o1 + hydrogen atom, [H] | 115.7

Sc1ccc2cccc(-c3ccccc3)c2c1

C-S: sulfanyl radical, [SH] + [c]1ccc2cccc(-c3ccccc3)c2c1 | 88.1
C-C: Sc1ccc2ccc[c]c2c1 + phenyl radical, [c]1ccccc1 | 117.5
S-H: [S]c1ccc2cccc(-c3ccccc3)c2c1 + hydrogen atom, [H] | 79.6
C-H: Sc1[c]cc2cccc(-c3ccccc3)c2c1 + hydrogen atom, [H] | 113.1
C-H: Sc1c[c]c2cccc(-c3ccccc3)c2c1 + hydrogen atom, [H] | 113.1
C-H: Sc1ccc2[c]ccc(-c3ccccc3)c2c1 + hydrogen atom, [H] | 113.3
C-H: Sc1ccc2c[c]cc(-c3ccccc3)c2c1 + hydrogen atom, [H] | 112.9
C-H: Sc1ccc2cc[c]c(-c3ccccc3)c2c1 + hydrogen atom, [H] | 113.0
C-H: Sc1ccc2cccc(-c3[c]cccc3)c2c1 + hydrogen atom, [H] | 112.9
C-H: Sc1ccc2cccc(-c3c[c]ccc3)c2c1 + hydrogen atom, [H] | 112.5
C-H: Sc1ccc2cccc(-c3cc[c]cc3)c2c1 + hydrogen atom, [H] | 112.9
C-H: Sc1[c]c2c(-c3ccccc3)cccc2cc1 + hydrogen atom, [H] | 112.1

CC(=O)NCOC(=O)c1cccc(S)c1

C-C: methyl radical, [CH3] + O=[C]NCOC(=O)c1cccc(S)c1 | 89.3
C-N: acetyl radical, C[C]=O + [NH]COC(=O)c1cccc(S)c1 | 98.8
C-N: CC([NH])=O + [CH2]OC(=O)c1cccc(S)c1 | 99.1
C-O: [CH2]NC(C)=O + [O]C(=O)c1cccc(S)c1 | 87.1
C-O: CC(=O)NC[O] + O=[C]c1cccc(S)c1 | 101.7
C-C: CC(=O)NCO[C]=O + Sc1c[c]ccc1 | 108.3
C-S: CC(=O)NCOC(=O)c1c[c]ccc1 + sulfanyl radical, [SH] | 87.8
C-H: [CH2]C(=O)NCOC(=O)c1cccc(S)c1 + hydrogen atom, [H] | 98.5
N-H: CC(=O)[N]COC(=O)c1cccc(S)c1 + hydrogen atom, [H] | 110.8
C-H: CC(=O)N[CH]OC(=O)c1cccc(S)c1 + hydrogen atom, [H] | 98.3
C-H: CC(=O)NCOC(=O)c1[c]ccc(S)c1 + hydrogen atom, [H] | 114.7
C-H: CC(=O)NCOC(=O)c1c[c]cc(S)c1 + hydrogen atom, [H] | 113.1
C-H: CC(=O)NCOC(=O)c1cc[c]c(S)c1 + hydrogen atom, [H] | 113.5
S-H: CC(=O)NCOC(=O)c1cccc([S])c1 + hydrogen atom, [H] | 81.3
C-H: CC(=O)NCOC(=O)c1[c]c(S)ccc1 + hydrogen atom, [H] | 114.1

c1ccc(CCNCc2ccccc2)cc1

C-C: phenyl radical, [c]1ccccc1 + [CH2]CNCc1ccccc1 | 103.8
C-C: benzyl radical, [CH2]c1ccccc1 + [CH2]NCc1ccccc1 | 71.3
C-N: [CH2]Cc1ccccc1 + [NH]Cc1ccccc1 | 84.9
C-N: [NH]CCc1ccccc1 + benzyl radical, [CH2]c1ccccc1 | 71.5
C-C: [CH2]NCCc1ccccc1 + phenyl radical, [c]1ccccc1 | 94.9
C-H: [c]1ccc(CCNCc2ccccc2)cc1 + hydrogen atom, [H] | 112.9
C-H: [c]1cccc(CCNCc2ccccc2)c1 + hydrogen atom, [H] | 112.5
C-H: [c]1ccccc1CCNCc1ccccc1 + hydrogen atom, [H] | 112.4
C-H: [CH](CNCc1ccccc1)c1ccccc1 + hydrogen atom, [H] | 89.5
C-H: [CH](Cc1ccccc1)NCc1ccccc1 + hydrogen atom, [H] | 92.1
N-H: c1ccc(CC[N]Cc2ccccc2)cc1 + hydrogen atom, [H] | 95.4
C-H: [CH](NCCc1ccccc1)c1ccccc1 + hydrogen atom, [H] | 80.6
C-H: [c]1ccccc1CNCCc1ccccc1 + hydrogen atom, [H] | 112.5
C-H: [c]1cccc(CNCCc2ccccc2)c1 + hydrogen atom, [H] | 112.4
C-H: [c]1ccc(CNCCc2ccccc2)cc1 + hydrogen atom, [H] | 112.7

C=C(C)CC(N)=O

C-C: C=[C]CC(N)=O + methyl radical, [CH3] | 100.1
C-C: C=[C]C + [CH2]C(N)=O | 95.9
C-C: [CH2]C(=C)C + N[C]=O | 74.8
C-N: C=C(C)C[C]=O + amino radical, [NH2] | 99.2
C-H: [CH]=C(C)CC(N)=O + hydrogen atom, [H] | 112.1
C-H: [CH2]C(=C)CC(N)=O + hydrogen atom, [H] | 89.2
C-H: C=C(C)[CH]C(N)=O + hydrogen atom, [H] | 88.1
N-H: C=C(C)CC([NH])=O + hydrogen atom, [H] | 113.2

CC(=O)C1CCCC(O[N+](=O)[O-])C1

C-C: methyl radical, [CH3] + O=[C]C1CCCC(O[N+](=O)[O-])C1 | 84.9
C-C: acetyl radical, C[C]=O + O=[N+]([O-])OC1C[CH]CCC1 | 82.1
C-O: CC(=O)C1C[CH]CCC1 + [O][N+](=O)[O-] | 84.8
C-H: [CH2]C(=O)C1CCCC(O[N+](=O)[O-])C1 + hydrogen atom, [H] | 96.4
C-H: CC(=O)[C]1CCCC(O[N+](=O)[O-])C1 + hydrogen atom, [H] | 89.5
C-H: CC(=O)C1[CH]CCC(O[N+](=O)[O-])C1 + hydrogen atom, [H] | 99.7
C-H: CC(=O)C1C[CH]CC(O[N+](=O)[O-])C1 + hydrogen atom, [H] | 99.4
C-H: CC(=O)C1CC[CH]C(O[N+](=O)[O-])C1 + hydrogen atom, [H] | 99.6
C-H: CC(=O)C1[CH]C(O[N+](=O)[O-])CCC1 + hydrogen atom, [H] | 100.2
N-O: CC(=O)C1CCCC([O])C1 + O=[N+][O-] | 42.4

CC(C)CC(=N)N

C-C: methyl radical, [CH3] + C[CH]CC(=N)N | 87.2
C-C: isopropyl radical, C[CH]C + [CH2]C(=N)N | 80.0
C-C: [CH2]C(C)C + N=[C]N | 88.7
C-N: CC(C)C[C]=N + amino radical, [NH2] | 95.0
C-H: [CH2]C(C)CC(=N)N + hydrogen atom, [H] | 100.9
C-H: C[C](C)CC(=N)N + hydrogen atom, [H] | 95.6
C-H: CC(C)[CH]C(=N)N + hydrogen atom, [H] | 91.8
N-H: CC(C)CC(=[N])N + hydrogen atom, [H] | 94.6
N-H: CC(C)CC([NH])=N + hydrogen atom, [H] | 99.2